# Calculated conformers (gas phase, atoms numbered as in the SMILES, hydrogens last, machine-learned potential, ±0.4 kJ/mol)

## CC(=O)O/C=C/CS

conformer: shape | energy above the lowest (kJ/mol)
1: C1-C2-O4-C5 180°; C2-O4-C5-C6 179°; C5-C6-C7-S8 117°; C6-C7-S8-H16 -58° | 0.0
2: C1-C2-O4-C5 179°; C2-O4-C5-C6 177°; C5-C6-C7-S8 -115°; C6-C7-S8-H16 -66° | 4.4
3: C1-C2-O4-C5 -178°; C2-O4-C5-C6 -175°; C5-C6-C7-S8 113°; C6-C7-S8-H16 164° | 4.4
4: C1-C2-O4-C5 -178°; C2-O4-C5-C6 -171°; C5-C6-C7-S8 0°; C6-C7-S8-H16 -64° | 5.8
5: C1-C2-O4-C5 180°; C2-O4-C5-C6 -179°; C5-C6-C7-S8 0°; C6-C7-S8-H16 -179° | 10.5

## CC(C)/C=C/CS

1: C1-C2-C4-C5 117°; C4-C5-C6-S7 117°; C5-C6-S7-H19 -58° | 0.0
2: C1-C2-C4-C5 4°; C4-C5-C6-S7 -116°; C5-C6-S7-H19 57° | 1.1

## CC/C=C/CS

1: C1-C2-C3-C4 117°; C3-C4-C5-S6 117°; C4-C5-S6-H16 -56° | 0.0
2: C1-C2-C3-C4 -119°; C3-C4-C5-S6 118°; C4-C5-S6-H16 -57° | 0.2
3: C1-C2-C3-C4 -1°; C3-C4-C5-S6 117°; C4-C5-S6-H16 -58° | 0.5
4: C1-C2-C3-C4 117°; C3-C4-C5-S6 113°; C4-C5-S6-H16 64° | 4.4
5: C1-C2-C3-C4 0°; C3-C4-C5-S6 -114°; C4-C5-S6-H16 -63° | 4.9

## CC/C=C\CS

1: C1-C2-C3-C4 112°; C3-C4-C5-S6 110°; C4-C5-S6-H16 -55° | 0.0
2: C1-C2-C3-C4 -115°; C3-C4-C5-S6 111°; C4-C5-S6-H16 -55° | 0.1
3: C1-C2-C3-C4 115°; C3-C4-C5-S6 -105°; C4-C5-S6-H16 -58° | 3.5
4: C1-C2-C3-C4 110°; C3-C4-C5-S6 104°; C4-C5-S6-H16 166° | 3.6
5: C1-C2-C3-C4 111°; C3-C4-C5-S6 103°; C4-C5-S6-H16 57° | 4.0

## Cc1ccc(/C=C/CS)cc1

1: C4-C5-C6-C7 169°; C6-C7-C8-S9 -117°; C7-C8-S9-H21 57° | 0.0
2: C4-C5-C6-C7 168°; C6-C7-C8-S9 -115°; C7-C8-S9-H21 -68° | 5.0
3: C4-C5-C6-C7 -4°; C6-C7-C8-S9 114°; C7-C8-S9-H21 162° | 5.1
4: C4-C5-C6-C7 -6°; C6-C7-C8-S9 114°; C7-C8-S9-H21 67° | 5.1
5: C4-C5-C6-C7 14°; C6-C7-C8-S9 1°; C7-C8-S9-H21 -179° | 9.9

## Cc1ccc(/C=C\CS)cc1

1: C4-C5-C6-C7 144°; C6-C7-C8-S9 104°; C7-C8-S9-H21 168° | 0.0
2: C4-C5-C6-C7 -44°; C6-C7-C8-S9 -126°; C7-C8-S9-H21 62° | 0.2
3: C4-C5-C6-C7 41°; C6-C7-C8-S9 -103°; C7-C8-S9-H21 -53° | 0.4
4: C4-C5-C6-C7 141°; C6-C7-C8-S9 103°; C7-C8-S9-H21 53° | 0.4